Calculated reaction enthalpies from bond strengths (isolated molecules, 298.15 K, bond dissociation enthalpies in kcal/mol, from a machine-learned potential, ±0.6 kcal/mol)

COC(=O)c1cc(Cc2ccccc2)[nH]n1 + hydrogen ([H][H]) → methyl formate (COC=O) + c1ccc(Cc2ccn[nH]2)cc1: ΔH -1.5 kcal/mol
  broken: C-C in COC(=O)c1cc(Cc2ccccc2)[nH]n1 110.8, H-H in hydrogen ([H][H]) 104.1
  formed: C-H in methyl formate (COC=O) 99.4, C-H in c1ccc(Cc2ccn[nH]2)cc1 117.0